**Calculated bonds broken and formed (isolated molecules, 298.15 K, bond dissociation enthalpies in kJ/mol, ±2 kJ/mol)**

C=CCCO[SiH2]N(C)C + BrBr → CN(C)[SiH2]OCBr + C=CCBr; broken C-C in C=CCCO[SiH2]N(C)C 305.9, Br-Br in BrBr 192.5; formed C-Br in CN(C)[SiH2]OCBr 291.6, C-Br in C=CCBr 234.9; ΔH 498.4 - 526.5 = -28.1 kJ/mol